**Vibrations, computed (isolated molecules, harmonic)**

**C#CCCC(=O)/C=C(/O)C(=O)OC, C9H10O4**

Vibrational wavenumbers, cm⁻¹: 17, 47, 56, 63, 96, 129, 146, 157, 173, 223, 251, 316, 333, 365, 408, 432, 486, 500, 530, 566, 635, 646, 651, 681, 777, 804, 826, 859, 906, 970, 1018, 1027, 1067, 1141, 1185, 1186, 1212, 1241, 1247, 1299, 1314, 1335, 1404, 1446, 1460, 1483, 1489, 1496, 1506, 1720, 1758, 1767, 2177, 3040, 3063, 3072, 3101, 3117, 3161, 3179, 3189, 3464, 3716
Zero-point energy: 4.782 eV
Entropy at 298.15 K (vibrations below 60 cm^-1 counted as 60): 501.6 J/(mol K)
Rotational constants (GHz): 1.186, 0.465, 0.393

**C#CCCC(=O)/C=C(\O)C(=O)OC, C9H10O4**

Vibrational wavenumbers, cm⁻¹: 28, 52, 58, 66, 114, 133, 142, 156, 194, 206, 263, 320, 333, 357, 367, 500, 509, 531, 596, 648, 650, 656, 779, 791, 795, 851, 886, 909, 948, 981, 1025, 1033, 1069, 1131, 1162, 1186, 1188, 1225, 1299, 1316, 1325, 1395, 1433, 1460, 1462, 1482, 1484, 1498, 1506, 1658, 1701, 1787, 2178, 3044, 3068, 3069, 3080, 3111, 3152, 3189, 3236, 3285, 3464
Zero-point energy: 4.806 eV
Entropy at 298.15 K (vibrations below 60 cm^-1 counted as 60): 496.2 J/(mol K)
Rotational constants (GHz): 2.833, 0.269, 0.247

**O=C(OCBr)c1cccc(-c2ccccc2)c1, C14H11BrO2**

Vibrational wavenumbers, cm⁻¹: 20, 34, 55, 66, 82, 99, 153, 183, 265, 279, 296, 346, 365, 410, 412, 442, 483, 530, 567, 622, 628, 650, 681, 705, 710, 754, 758, 783, 834, 846, 860, 926, 944, 956, 973, 990, 1007, 1007, 1013, 1019, 1028, 1048, 1073, 1103, 1106, 1127, 1174, 1187, 1204, 1254, 1289, 1298, 1322, 1326, 1343, 1350, 1361, 1449, 1477, 1487, 1517, 1541, 1623, 1637, 1649, 1656, 1798, 3132, 3178, 3181, 3185, 3191, 3199, 3201, 3209, 3215, 3216, 3221
Zero-point energy: 5.846 eV
Entropy at 298.15 K (vibrations below 60 cm^-1 counted as 60): 517.7 J/(mol K)
Rotational constants (GHz): 0.646, 0.155, 0.130